# Calculated acidities (gas phase, 298.15 K, machine-learned potential, ±0.5 kcal/mol)

## O=C(F)COC(F)(F)F

ion formed	atom	deprotonation enthalpy (kcal/mol)
O=C(F)[CH-]OC(F)(F)F	C	345.9

## O=C(F)COc1ccccc1

ion formed	atom	deprotonation enthalpy (kcal/mol)
O=C(F)[CH-]Oc1ccccc1	C	351.1

## O=C(F)CS

ion formed	atom	deprotonation enthalpy (kcal/mol)
O=C(F)C[S-]	S	339.3
O=C(F)[CH-]S	C	347.3

## O=C(F)Cc1ccc(C(F)(F)F)cc1

ion formed	atom	deprotonation enthalpy (kcal/mol)
O=C(F)[CH-]c1ccc(C(F)(F)F)cc1	C	332.3